## Geometry (calculated, isolated molecules, Å, at the energy minimum)

### C=CCCCl, C4H7Cl

12
C=CCCCl C4H7Cl
Cl 2.50 -1.76 0.47
C -1.49 1.04 -0.89
H 0.47 -1.33 1.56
C 0.67 0.22 0.06
H -1.08 1.02 -1.89
C 0.80 -1.21 0.53
H 1.32 0.85 0.68
H 0.24 -1.89 -0.10
H -1.19 0.71 1.15
H -2.52 1.36 -0.77
C -0.75 0.68 0.16
H 1.03 0.30 -0.96

Rotational constants (GHz): 19.050, 1.443, 1.426

### C=CCN(C)C, C5H11N

17
C=CCN(C)C C5H11N
H 0.91 2.16 0.97
C 0.87 -0.26 1.95
C -1.19 -0.42 -2.38
H 0.19 -1.82 0.10
N 0.73 0.12 0.56
H 0.14 1.77 -0.58
H -0.77 1.58 0.94
C 0.22 1.48 0.47
C -0.15 -0.81 -0.13
H -2.17 -0.37 -1.94
H -1.11 -0.32 -3.45
H -0.09 -0.26 2.49
H 1.29 -1.27 2.01
H 1.55 0.43 2.45
H 0.88 -0.66 -2.07
C -0.11 -0.62 -1.62
H -1.19 -0.73 0.22

Rotational constants (GHz): 7.644, 2.076, 1.798

### C=CC[S@@](C)=O, C4H8OS

14
C=CC[S@@](C)=O C4H8OS
H -0.51 -0.32 1.85
H 1.38 -0.87 -0.54
H 1.92 -0.40 1.08
H -1.83 -2.13 0.88
S 1.04 1.44 -0.04
H -0.59 -2.32 -0.47
O 0.50 2.14 1.15
H -1.18 0.95 -0.76
H -0.47 2.38 -1.57
H 0.02 0.74 -2.08
C -0.18 -0.83 0.96
C -0.29 1.36 -1.24
C -0.90 -1.81 0.42
C 1.10 -0.33 0.37

Rotational constants (GHz): 4.966, 1.979, 1.772

### C=CCSC, C4H8S

13
C=CCSC C4H8S
H -1.70 -1.35 0.56
C -0.40 1.18 -0.20
H -1.11 0.77 -0.91
C -0.97 -1.05 1.31
H -0.46 2.26 -0.23
H 0.01 -1.44 1.05
H 1.78 1.15 0.09
H -1.26 -1.45 2.28
S -0.92 0.74 1.48
C 0.99 0.70 -0.49
H 2.28 -0.57 -1.57
H 0.49 -0.70 -1.98
C 1.27 -0.24 -1.39

Rotational constants (GHz): 7.120, 2.555, 2.078

### C=CCc1ccc(C#N)cc1, C10H9N

20
C=CCc1ccc(C#N)cc1 C10H9N
C 0.90 -0.24 -0.96
H -1.27 -3.38 1.06
H 0.37 -0.94 1.93
C 1.47 3.42 -0.68
H -2.08 0.70 0.34
H -0.68 -2.36 -1.16
H 0.01 -2.48 2.89
C 0.84 2.14 -0.61
H -0.99 2.91 0.21
C -1.05 -1.72 -0.36
N 1.97 4.46 -0.74
C -0.47 2.03 -0.11
C -0.81 -2.40 0.96
H -2.12 -1.62 -0.52
H 2.53 1.09 -1.41
C -1.07 0.78 -0.05
H 1.44 -1.12 -1.28
C -0.11 -1.91 1.98
C 1.52 1.00 -1.03
C -0.40 -0.37 -0.47

Rotational constants (GHz): 3.140, 0.571, 0.560